Calculated acidities of COOCCCC(N)=O (isolated molecules, 298.15 K, from a machine-learned potential, ±2 kJ/mol)

ion formed,atom,deprotonation enthalpy (kJ/mol)
COOCCCC([NH-])=O,N,1497
COOCC[CH-]C(N)=O,C,1551